Relaxed molecules: computed positions (Å); atoms in no particular order

atom x y z
O1 -0.716 -0.628 -0.668
C2 -1.300 -0.142 0.524
H3 -1.554 0.914 0.453
H4 0.749 1.727 1.663
S5 -0.233 -0.397 1.944
H6 1.642 0.442 0.787
H7 -0.451 -1.146 -3.154
O8 0.268 -1.736 1.892
H9 1.106 -1.244 -2.349
C10 1.120 0.707 1.701
S11 -0.148 1.851 -1.422
C12 0.349 -0.551 -2.714
C13 -0.193 0.230 -1.562
O14 -1.006 0.056 3.061
H15 0.775 0.112 -3.457
H16 1.766 0.558 2.564
H17 -2.173 -0.754 0.739

Bonds of each atom but hydrogen, with their lengths:
O1: C2 1.414, C13 1.345
C2: O1 1.414, H3 1.088, S5 1.794, H17 1.088
S5: C2 1.794, O8 1.431, C10 1.763, O14 1.432
O8: S5 1.431
C10: H4 1.086, S5 1.763, H6 1.085, H16 1.088
S11: C13 1.628
C12: H7 1.090, H9 1.089, C13 1.494, H15 1.083
C13: O1 1.345, S11 1.628, C12 1.494
O14: S5 1.432

Double bonds: S5=O8, S5=O14, S11=C13

SMILES: CC(=S)OCS(C)(=O)=O

Atoms in the order of the SMILES: C12, C13, S11, O1, C2, S5, C10, O8, O14

atom x y z
O1 -1.743 -0.452 -0.024
O2 0.066 -1.221 -1.162
H3 -3.427 -1.036 -2.694
C4 1.855 0.021 0.607
C5 0.348 0.161 0.803
C6 2.591 0.778 1.616
O7 -2.516 -1.247 -0.943
H8 2.134 -1.031 0.656
H9 3.692 1.965 3.201
H10 -3.320 0.478 -1.759
C11 3.170 1.411 2.461
C12 -0.407 -0.600 -0.257
H13 0.046 1.208 0.761
C14 -2.788 -0.422 -2.064
H15 0.045 -0.209 1.781
H16 2.129 0.366 -0.389
H17 -1.872 -0.174 -2.596

Bonds of each atom but hydrogen, with their lengths:
O1: O7 1.440, C12 1.364
O2: C12 1.195
C4: C5 1.526, C6 1.460, H8 1.089, H16 1.089
C5: C4 1.526, C12 1.508, H13 1.090, H15 1.089
C6: C4 1.460, C11 1.204
O7: O1 1.440, C14 1.418
C11: C6 1.204, H9 1.062
C12: O1 1.364, O2 1.195, C5 1.508
C14: H3 1.087, O7 1.418, H10 1.089, H17 1.088

Double bond: O2=C12
Triple bond: C6#C11

SMILES: C#CCCC(=O)OOC

Atoms in the order of the SMILES: C11, C6, C4, C5, C12, O2, O1, O7, C14

atom x y z
C1 -0.345 4.548 1.046
C2 2.465 -2.069 -2.176
C3 -0.871 0.950 1.820
C4 -1.506 -1.021 0.392
H5 2.695 -1.015 -2.319
O6 1.851 -3.811 -0.302
C7 -1.283 1.310 -0.519
C8 -0.996 2.658 -0.371
H9 -1.557 0.925 -1.492
O10 -0.651 -3.126 -0.196
H11 -0.823 0.285 2.672
H12 -0.310 2.688 2.954
H13 0.185 -3.645 -0.297
C14 -1.224 0.442 0.570
C15 -0.310 -1.851 0.018
H16 -1.045 3.330 -1.217
H17 -2.256 -1.174 -0.386
C18 -0.641 3.154 0.884
S19 2.326 -2.390 -0.415
C20 0.942 -1.362 -0.076
H21 1.161 -0.329 0.148
H22 1.522 -2.331 -2.650
H23 -1.919 -1.447 1.308
C24 -0.580 2.297 1.984
N25 -0.103 5.674 1.173
H26 3.276 -2.689 -2.553

Bonds of each atom but hydrogen, with their lengths:
C1: C18 1.434, N25 1.159
C2: H5 1.088, S19 1.795, H22 1.087, H26 1.088
C3: H11 1.082, C14 1.395, C24 1.388
C4: C14 1.501, C15 1.503, H17 1.091, H23 1.091
O6: S19 1.503
C7: C8 1.386, H9 1.082, C14 1.394
C8: C7 1.386, H16 1.082, C18 1.395
O10: H13 0.989, C15 1.337
C14: C3 1.395, C4 1.501, C7 1.394
C15: C4 1.503, O10 1.337, C20 1.347
C18: C1 1.434, C8 1.395, C24 1.396
S19: C2 1.795, O6 1.503, C20 1.757
C20: C15 1.347, S19 1.757, H21 1.079
C24: C3 1.388, H12 1.080, C18 1.396
N25: C1 1.159

Double bonds: O6=S19, C15=C20
Triple bond: C1#N25
Aromatic bonds: C3:C14, C3:C24, C7:C8, C7:C14, C8:C18, C18:C24

C20=C15 Z: S19 and O10 on the same side

SMILES: C[S@](=O)/C=C(\O)Cc1ccc(C#N)cc1

Atoms in the order of the SMILES: C2, S19, O6, C20, C15, O10, C4, C14, C3, C24, C18, C1, N25, C8, C7